**Electron affinities of radicals, computed (gas phase, 298.15 K, ±3 kJ/mol)**

radical: anion | electron affinity (kJ/mol)
C[N]C1(Cn2ccnn2)c2nncnc2CC1O: C[N-]C1(Cn2ccnn2)c2nncnc2CC1O | 224
CNC1(Cn2ccnn2)c2nncnc2CC1[O]: CNC1(Cn2ccnn2)c2nncnc2CC1[O-] | 330